Conformers, computed (gas phase, atoms numbered as in the SMILES, hydrogens last, ±0.1 kcal/mol)

C=CN[C@H]1[C@H](OC)CS[C@@H]1F

| conformer | shape | relative energy (kcal/mol) |
| --- | --- | --- |
| 1 | C1-C2-N3-C4 15°; C2-N3-C4-C5 161°; C4-C5-O6-C7 171° | 0.00 |
| 2 | C1-C2-N3-C4 -12°; C2-N3-C4-C5 169°; C4-C5-O6-C7 69° | 0.68 |
| 3 | C1-C2-N3-C4 -15°; C2-N3-C4-C5 -59°; C4-C5-O6-C7 167° | 0.89 |
| 4 | C1-C2-N3-C4 -146°; C2-N3-C4-C5 71°; C4-C5-O6-C7 66° | 1.63 |
| 5 | C1-C2-N3-C4 -146°; C2-N3-C4-C5 67°; C4-C5-O6-C7 164° | 1.79 |

C=CN[C@H]1[C@@H](OC)CS[C@H]1F

| conformer | shape | relative energy (kcal/mol) |
| --- | --- | --- |
| 1 | C1-C2-N3-C4 -15°; C2-N3-C4-C5 169°; C4-C5-O6-C7 -161° | 0.00 |
| 2 | C1-C2-N3-C4 15°; C2-N3-C4-C5 70°; C4-C5-O6-C7 -163° | 0.45 |
| 3 | C1-C2-N3-C4 144°; C2-N3-C4-C5 168°; C4-C5-O6-C7 -161° | 1.29 |
| 4 | C1-C2-N3-C4 -142°; C2-N3-C4-C5 72°; C4-C5-O6-C7 -162° | 1.55 |
| 5 | C1-C2-N3-C4 -13°; C2-N3-C4-C5 170°; C4-C5-O6-C7 76° | 3.45 |

C=CN[C@@H]1[C@H](OC)CS[C@H]1F

| conformer | shape | relative energy (kcal/mol) |
| --- | --- | --- |
| 1 | C1-C2-N3-C4 -13°; C2-N3-C4-C5 -161°; C4-C5-O6-C7 72° | 0.00 |
| 2 | C1-C2-N3-C4 -13°; C2-N3-C4-C5 -163°; C4-C5-O6-C7 170° | 0.70 |
| 3 | C1-C2-N3-C4 152°; C2-N3-C4-C5 -163°; C4-C5-O6-C7 72° | 2.32 |
| 4 | C1-C2-N3-C4 152°; C2-N3-C4-C5 -168°; C4-C5-O6-C7 171° | 2.73 |